Conformers, computed (isolated molecules, atoms numbered as in the SMILES, hydrogens last, ±0.1 kcal/mol)

CP(C)CN[C@H]1C[C@@]2(Cl)CCCN[C@@]2(C#N)N1

conformer,shape,ΔE (kcal/mol)
1,C1-P2-C4-N5 49°; P2-C4-N5-C6 174°; C4-N5-C6-C7 61°; C7 on C8 axial; Cl9 on C8 equatorial; C15 on C14 axial; N17 on C14 equatorial,0.00
2,C1-P2-C4-N5 176°; P2-C4-N5-C6 176°; C4-N5-C6-C7 73°; C7 on C8 axial; Cl9 on C8 equatorial; C15 on C14 axial; N17 on C14 equatorial,0.89
3,C1-P2-C4-N5 -69°; P2-C4-N5-C6 -175°; C4-N5-C6-C7 75°; C7 on C8 axial; Cl9 on C8 equatorial; C15 on C14 axial; N17 on C14 equatorial; hydrogen bond N13-H···N5 2.29 Å,1.65
4,C1-P2-C4-N5 -77°; P2-C4-N5-C6 -169°; C4-N5-C6-C7 -68°,2.87
5,C1-P2-C4-N5 -80°; P2-C4-N5-C6 119°; C4-N5-C6-C7 81°; C7 on C8 equatorial; Cl9 on C8 axial; C15 on C14 equatorial; N17 on C14 axial,3.42

NCCNC(=O)c1ccccc1

conformer,shape,ΔE (kcal/mol)
1,H13-N1-C2-C3 -171°; N1-C2-C3-N4 56°; C2-C3-N4-C5 166°; C3-N4-C5-O6 -5°; N4-C5-C7-C8 -161°,0.00
2,H13-N1-C2-C3 -73°; N1-C2-C3-N4 -55°; C2-C3-N4-C5 -153°; C3-N4-C5-O6 2°; N4-C5-C7-C8 3°,0.27
3,H13-N1-C2-C3 -165°; N1-C2-C3-N4 -57°; C2-C3-N4-C5 -80°; C3-N4-C5-O6 -2°; N4-C5-C7-C8 -157°,1.12
4,H13-N1-C2-C3 70°; N1-C2-C3-N4 -177°; C2-C3-N4-C5 79°; C3-N4-C5-O6 3°; N4-C5-C7-C8 -25°,1.84
5,H13-N1-C2-C3 60°; N1-C2-C3-N4 -61°; C2-C3-N4-C5 -83°; C3-N4-C5-O6 3°; N4-C5-C7-C8 158°,1.91

C=COC(=O)CCOC

conformer,shape,ΔE (kcal/mol)
1,C1-C2-O3-C4 179°; C2-O3-C4-O5 0°; O3-C4-C6-C7 -148°; C4-C6-C7-O8 69°; C6-C7-O8-C9 -173°,0.00
2,C1-C2-O3-C4 -179°; C2-O3-C4-O5 2°; O3-C4-C6-C7 65°; C4-C6-C7-O8 49°; C6-C7-O8-C9 67°,1.23
3,C1-C2-O3-C4 -180°; C2-O3-C4-O5 1°; O3-C4-C6-C7 -144°; C4-C6-C7-O8 84°; C6-C7-O8-C9 -70°,1.48
4,C1-C2-O3-C4 -178°; C2-O3-C4-O5 1°; O3-C4-C6-C7 -174°; C4-C6-C7-O8 178°; C6-C7-O8-C9 79°,1.69

19
C=COC(=O)CCOC conformer 1, 0.00 kcal/mol
C -0.238 -4.080 -0.170
C -0.448 -2.885 0.363
O -0.502 -1.774 -0.458
C -0.733 -0.577 0.141
O -0.892 -0.437 1.322
C -0.801 0.524 -0.883
C -0.288 1.825 -0.314
O 1.101 1.683 -0.127
C 1.648 2.786 0.559
H -0.194 -4.943 0.474
H -0.111 -4.209 -1.234
H -0.584 -2.680 1.413
H -0.237 0.240 -1.767
H -1.849 0.631 -1.173
H -0.780 2.034 0.641
H -0.496 2.651 -1.003
H 2.714 2.607 0.662
H 1.200 2.889 1.552
H 1.490 3.714 0.002

19
C=COC(=O)CCOC conformer 2, 1.23 kcal/mol
C -0.790 1.778 3.126
C -0.334 1.795 1.881
O 0.255 0.662 1.355
C 0.728 0.745 0.083
O 0.697 1.743 -0.582
C 1.272 -0.583 -0.359
C 0.159 -1.627 -0.430
O -0.974 -1.175 -1.133
C -0.735 -0.982 -2.512
H -0.713 0.897 3.744
H -1.252 2.665 3.527
H -0.377 2.636 1.209
H 2.023 -0.921 0.356
H 1.750 -0.436 -1.323
H 0.554 -2.541 -0.887
H -0.190 -1.861 0.573
H -0.077 -0.131 -2.696
H -0.298 -1.880 -2.961
H -1.698 -0.785 -2.973

19
C=COC(=O)CCOC conformer 3, 1.48 kcal/mol
C -3.198 0.198 -1.775
C -2.268 -0.439 -1.078
O -1.474 0.272 -0.197
C -0.535 -0.427 0.493
O -0.355 -1.608 0.369
C 0.210 0.469 1.444
C 1.686 0.110 1.582
O 2.494 0.668 0.571
C 2.280 0.096 -0.701
H -3.350 1.261 -1.671
H -3.815 -0.358 -2.461
H -2.058 -1.495 -1.128
H -0.275 0.340 2.414
H 0.093 1.510 1.152
H 1.793 -0.979 1.604
H 2.066 0.519 2.515
H 1.312 0.386 -1.122
H 3.064 0.472 -1.352
H 2.330 -0.995 -0.659

19
C=COC(=O)CCOC conformer 4, 1.69 kcal/mol
C 4.212 -0.073 0.352
C 3.003 -0.400 0.786
O 1.889 0.126 0.159
C 0.676 -0.204 0.676
O 0.526 -0.900 1.643
C -0.424 0.416 -0.135
C -1.787 0.188 0.500
O -2.819 0.810 -0.235
C -3.194 0.081 -1.381
H 4.352 0.601 -0.480
H 5.076 -0.491 0.842
H 2.791 -1.061 1.610
H -0.370 -0.010 -1.138
H -0.225 1.482 -0.239
H -1.806 0.629 1.494
H -1.981 -0.883 0.608
H -3.509 -0.932 -1.114
H -4.028 0.607 -1.834
H -2.384 0.015 -2.113

C/C=C\C=C/c1ccc(Cl)cc1

conformer,shape,ΔE (kcal/mol)
1,C2-C3-C4-C5 -171°; C4-C5-C6-C7 -144°,0.00
2,C2-C3-C4-C5 51°; C4-C5-C6-C7 36°,2.16

O=C(O)N1CCO[C@H](c2ccccc2)C1

conformer,shape,ΔE (kcal/mol)
1,O1-C2-O3-H16 0°; O1-C2-N4-C5 -4°; O7-C8-C9-C10 -31°,0.00
2,O1-C2-O3-H16 -1°; O1-C2-N4-C5 -172°; O7-C8-C9-C10 162°,0.09
3,O1-C2-O3-H16 1°; O1-C2-N4-C5 174°; O7-C8-C9-C10 150°,0.10
4,O1-C2-O3-H16 -1°; O1-C2-N4-C5 -175°; O7-C8-C9-C10 -35°,4.79

CP(C)CC(C)(C)[C@H]1[C@](C)(O)O[C@@]1(F)C(=O)O

conformer,shape,ΔE (kcal/mol)
1,C1-P2-C4-C5 -100°; P2-C4-C5-C6 172°; C4-C5-C8-C9 179°; C8-C9-O11-H36 -44°; O12-C13-C15-O16 23°,0.00
2,C1-P2-C4-C5 96°; P2-C4-C5-C6 -60°; C4-C5-C8-C9 164°; C8-C9-O11-H36 177°; O12-C13-C15-O16 24°,0.27
3,C1-P2-C4-C5 -164°; P2-C4-C5-C6 -56°; C4-C5-C8-C9 -177°; C8-C9-O11-H36 179°; O12-C13-C15-O16 -177°; hydrogen bond O17-H···O12 1.93 Å,0.73
4,C1-P2-C4-C5 98°; P2-C4-C5-C6 67°; C4-C5-C8-C9 64°; C8-C9-O11-H36 179°; O12-C13-C15-O16 24°,1.30
5,C1-P2-C4-C5 163°; P2-C4-C5-C6 -67°; C4-C5-C8-C9 -61°; C8-C9-O11-H36 179°; O12-C13-C15-O16 -177°; hydrogen bond O17-H···O12 1.93 Å,1.44